Conformers, computed (isolated molecules, atoms numbered as in the SMILES, hydrogens last, ±0.1 kcal/mol)

CN[C@@H]1[C@H](C#N)CCCN[C@@H]1COC

| conformer | shape | relative energy (kcal/mol) |
| --- | --- | --- |
| 1 | C1-N2-C3-C4 -122°; N10-C11-C12-O13 58°; C11-C12-O13-C14 -178°; hydrogen bond N2-H···N10 2.24 Å; hydrogen bond N10-H···O13 2.24 Å | 0.00 |
| 2 | C1-N2-C3-C4 -123°; N10-C11-C12-O13 58°; C11-C12-O13-C14 -177° | 0.40 |
| 3 | C1-N2-C3-C4 -74°; N10-C11-C12-O13 -61°; C11-C12-O13-C14 172°; hydrogen bond N2-H···O13 2.06 Å | 0.64 |
| 4 | C1-N2-C3-C4 -124°; N10-C11-C12-O13 174°; C11-C12-O13-C14 177° | 1.58 |

CN[C@@H]1[C@H](C#N)CCCN[C@H]1COC

| conformer | shape | relative energy (kcal/mol) |
| --- | --- | --- |
| 1 | C1-N2-C3-C4 -67°; N10-C11-C12-O13 63°; C11-C12-O13-C14 -177° | 0.00 |
| 2 | C1-N2-C3-C4 -63°; N10-C11-C12-O13 -57°; C11-C12-O13-C14 178°; hydrogen bond N10-H···O13 2.15 Å | 1.20 |
| 3 | C1-N2-C3-C4 -71°; N10-C11-C12-O13 67°; C11-C12-O13-C14 179° | 1.22 |
| 4 | C1-N2-C3-C4 64°; N10-C11-C12-O13 -180°; C11-C12-O13-C14 179°; hydrogen bond N2-H···O13 2.08 Å | 1.24 |
| 5 | C1-N2-C3-C4 -67°; N10-C11-C12-O13 -71°; C11-C12-O13-C14 179° | 1.93 |

CN[C@H]1[C@H](C#N)CCCN[C@@H]1COC

| conformer | shape | relative energy (kcal/mol) |
| --- | --- | --- |
| 1 | C1-N2-C3-C4 81°; N10-C11-C12-O13 -180°; C11-C12-O13-C14 -179°; hydrogen bond N2-H···O13 2.20 Å | 0.00 |
| 2 | C1-N2-C3-C4 82°; N10-C11-C12-O13 -178°; C11-C12-O13-C14 179°; hydrogen bond N2-H···O13 2.19 Å | 1.33 |
| 3 | C1-N2-C3-C4 108°; N10-C11-C12-O13 58°; C11-C12-O13-C14 179°; hydrogen bond N10-H···O13 2.21 Å | 2.21 |
| 4 | C1-N2-C3-C4 78°; N10-C11-C12-O13 169°; C11-C12-O13-C14 -85°; hydrogen bond N2-H···O13 2.11 Å | 2.28 |
| 5 | C1-N2-C3-C4 157°; N10-C11-C12-O13 58°; C11-C12-O13-C14 -175° | 2.60 |

CN[C@@H]1[C@@H](C(=O)OC)[C@@H](O)OC[C@H]1S(C)(=O)=O

| conformer | shape | relative energy (kcal/mol) |
| --- | --- | --- |
| 1 | C1-N2-C3-C4 -86°; C3-C4-C5-O6 64°; C4-C5-O7-C8 -179°; C4-C9-O10-H28 -37°; C12-C13-S14-C15 75°; N2 on C3 equatorial; C5 on C4 equatorial; O10 on C9 axial; S14 on C13 equatorial; hydrogen bond N2-H···O16 2.05 Å; hydrogen bond O10-H···O6 1.94 Å | 0.00 |
| 2 | C1-N2-C3-C4 -99°; C3-C4-C5-O6 73°; C4-C5-O7-C8 179°; C4-C9-O10-H28 -37°; C12-C13-S14-C15 -46°; N2 on C3 equatorial; C5 on C4 equatorial; O10 on C9 axial; S14 on C13 equatorial; hydrogen bond N2-H···O17 2.13 Å; hydrogen bond O10-H···O6 1.92 Å | 0.63 |
| 3 | C1-N2-C3-C4 59°; C3-C4-C5-O6 -169°; C4-C5-O7-C8 176°; C4-C9-O10-H28 -172°; C12-C13-S14-C15 91°; N2 on C3 equatorial; C5 on C4 equatorial; O10 on C9 axial; S14 on C13 equatorial | 1.04 |
| 4 | C1-N2-C3-C4 -162°; C3-C4-C5-O6 119°; C4-C5-O7-C8 174°; C4-C9-O10-H28 59°; C12-C13-S14-C15 22°; N2 on C3 axial; C5 on C4 axial; O10 on C9 equatorial; S14 on C13 axial; hydrogen bond O10-H···O6 2.02 Å | 1.10 |
| 5 | C1-N2-C3-C4 67°; C3-C4-C5-O6 -119°; C4-C5-O7-C8 -177°; C4-C9-O10-H28 -29°; C12-C13-S14-C15 -51°; N2 on C3 equatorial; C5 on C4 equatorial; O10 on C9 axial; S14 on C13 equatorial | 1.26 |

CN[C@@H]1[C@@H](C(=O)OC)[C@H](O)OC[C@H]1S(C)(=O)=O

| conformer | shape | relative energy (kcal/mol) |
| --- | --- | --- |
| 1 | C1-N2-C3-C4 -106°; C3-C4-C5-O6 -99°; C4-C5-O7-C8 -178°; C4-C9-O10-H28 -178°; C12-C13-S14-C15 -153°; N2 on C3 equatorial; C5 on C4 equatorial; O10 on C9 equatorial; S14 on C13 equatorial | 0.00 |
| 2 | C1-N2-C3-C4 -82°; C3-C4-C5-O6 58°; C4-C5-O7-C8 -178°; C4-C9-O10-H28 179°; C12-C13-S14-C15 79°; N2 on C3 equatorial; C5 on C4 equatorial; O10 on C9 equatorial; S14 on C13 equatorial; hydrogen bond N2-H···O17 2.08 Å | 1.62 |
| 3 | C1-N2-C3-C4 -77°; C3-C4-C5-O6 57°; C4-C5-O7-C8 -178°; C4-C9-O10-H28 176°; C12-C13-S14-C15 -64°; N2 on C3 equatorial; C5 on C4 equatorial; O10 on C9 equatorial; S14 on C13 equatorial; hydrogen bond N2-H···O17 2.03 Å | 1.97 |
| 4 | C1-N2-C3-C4 -73°; C3-C4-C5-O6 51°; C4-C5-O7-C8 -177°; C4-C9-O10-H28 -54°; C12-C13-S14-C15 -65°; N2 on C3 equatorial; C5 on C4 equatorial; O10 on C9 equatorial; S14 on C13 equatorial; hydrogen bond N2-H···O16 2.03 Å | 2.23 |
| 5 | C1-N2-C3-C4 -79°; C3-C4-C5-O6 152°; C4-C5-O7-C8 176°; C4-C9-O10-H28 173°; C12-C13-S14-C15 -64°; N2 on C3 axial; C5 on C4 axial; O10 on C9 axial; S14 on C13 axial; hydrogen bond N2-H···O10 2.19 Å | 3.41 |

CN[C@@H]1[C@@H](C(=O)OC)C[C@H]1S(=O)(=O)C1(C=O)CCCC1

| conformer | shape | relative energy (kcal/mol) |
| --- | --- | --- |
| 1 | C1-N2-C3-C4 -173°; C3-C4-C5-O6 -41°; C4-C5-O7-C8 178°; C9-C10-S11-O12 44°; C10-S11-C14-C15 69° | 0.00 |
| 2 | C1-N2-C3-C4 -76°; C3-C4-C5-O6 66°; C4-C5-O7-C8 178°; C9-C10-S11-O12 27°; C10-S11-C14-C15 -64° | 0.06 |
| 3 | C1-N2-C3-C4 -71°; C3-C4-C5-O6 -117°; C4-C5-O7-C8 -178°; C9-C10-S11-O12 50°; C10-S11-C14-C15 -70°; hydrogen bond N2-H···O16 2.22 Å | 0.38 |
| 4 | C1-N2-C3-C4 -74°; C3-C4-C5-O6 2°; C4-C5-O7-C8 -178°; C9-C10-S11-O12 157°; C10-S11-C14-C15 65° | 2.22 |
| 5 | C1-N2-C3-C4 38°; C3-C4-C5-O6 -33°; C4-C5-O7-C8 180°; C9-C10-S11-O12 171°; C10-S11-C14-C15 68° | 2.36 |